# Conformers, calculated (gas phase, atoms numbered as in the SMILES, hydrogens last, ±0.1 kcal/mol)

## O/N=C/[C@@H]1CCCCO1

| conformer | shape | relative energy (kcal/mol) |
| --- | --- | --- |
| 1 | H10-O1-N2-C3 179°; N2-C3-C4-C5 -109°; C3 on C4 equatorial | 0.00 |
| 2 | H10-O1-N2-C3 -179°; N2-C3-C4-C5 -14°; C3 on C4 equatorial | 0.28 |
| 3 | H10-O1-N2-C3 180°; N2-C3-C4-C5 -4° | 5.25 |
| 4 | H10-O1-N2-C3 179°; N2-C3-C4-C5 -111° | 5.74 |

## O/N=C\[C@@H]1CCCCO1

| conformer | shape | relative energy (kcal/mol) |
| --- | --- | --- |
| 1 | H10-O1-N2-C3 -177°; N2-C3-C4-C5 -78°; C3 on C4 equatorial | 0.00 |
| 2 | H10-O1-N2-C3 -176°; N2-C3-C4-C5 -75°; C3 on C4 axial | 2.33 |
| 3 | H10-O1-N2-C3 -20°; N2-C3-C4-C5 170°; C3 on C4 equatorial; hydrogen bond O1-H···O9 1.82 Å | 4.11 |

## O/N=C/[C@@H]1CCCCS1

| conformer | shape | relative energy (kcal/mol) |
| --- | --- | --- |
| 1 | H10-O1-N2-C3 -179°; N2-C3-C4-C5 2°; C3 on C4 axial | 0.00 |
| 2 | H10-O1-N2-C3 179°; N2-C3-C4-C5 -120°; C3 on C4 equatorial | 0.14 |
| 3 | H10-O1-N2-C3 -179°; N2-C3-C4-C5 4°; C3 on C4 equatorial | 0.41 |
| 4 | H10-O1-N2-C3 179°; N2-C3-C4-C5 -111°; C3 on C4 axial | 0.91 |

## O/N=C\[C@@H]1CCCCS1

| conformer | shape | relative energy (kcal/mol) |
| --- | --- | --- |
| 1 | H10-O1-N2-C3 -178°; N2-C3-C4-C5 -85°; C3 on C4 equatorial | 0.00 |
| 2 | H10-O1-N2-C3 -177°; N2-C3-C4-C5 -80°; C3 on C4 axial | 0.16 |
| 3 | H10-O1-N2-C3 178°; N2-C3-C4-C5 54°; C3 on C4 equatorial | 3.08 |
| 4 | H10-O1-N2-C3 -177°; N2-C3-C4-C5 -95° | 4.47 |
| 5 | H10-O1-N2-C3 -178°; N2-C3-C4-C5 -86° | 4.49 |

## O/N=C/[C@@H]1CCCCSC1

| conformer | shape | relative energy (kcal/mol) |
| --- | --- | --- |
| 1 | H11-O1-N2-C3 180°; N2-C3-C4-C5 -114° | 0.00 |
| 2 | H11-O1-N2-C3 -179°; N2-C3-C4-C5 116° | 0.12 |
| 3 | H11-O1-N2-C3 -179°; N2-C3-C4-C5 -123° | 0.49 |
| 4 | H11-O1-N2-C3 179°; N2-C3-C4-C5 130° | 0.54 |

## O/N=C\[C@@H]1CCCN1

| conformer | shape | relative energy (kcal/mol) |
| --- | --- | --- |
| 1 | H9-O1-N2-C3 -178°; N2-C3-C4-C5 -80° | 0.00 |
| 2 | H9-O1-N2-C3 -178°; N2-C3-C4-C5 -68° | 1.04 |
| 3 | H9-O1-N2-C3 178°; N2-C3-C4-C5 -178° | 1.20 |
| 4 | H9-O1-N2-C3 -179°; N2-C3-C4-C5 60°; hydrogen bond N8-H···O1 2.25 Å | 1.73 |
| 5 | H9-O1-N2-C3 -17°; N2-C3-C4-C5 169°; hydrogen bond O1-H···N8 1.87 Å | 2.31 |